Enthalpies of homolysis of O=C(C=CCS)CF, calculated (gas phase, 298.15 K, ±1.9 kJ/mol):

{"bond": "C-S", "radicals_formed": "[CH2]C=CC(=O)CF + sulfanyl radical ([SH])", "enthalpy_of_homolysis_kj_per_mol": 236}
{"bond": "C-H", "radicals_formed": "O=C(C=C[CH]S)CF + hydrogen atom ([H])", "enthalpy_of_homolysis_kj_per_mol": 326}
{"bond": "C-C", "radicals_formed": "O=[C]C=CCS + [CH2]F", "enthalpy_of_homolysis_kj_per_mol": 345}
{"bond": "S-H", "radicals_formed": "O=C(C=CC[S])CF + hydrogen atom ([H])", "enthalpy_of_homolysis_kj_per_mol": 367}
{"bond": "C-H", "radicals_formed": "O=C([CH]F)C=CCS + hydrogen atom ([H])", "enthalpy_of_homolysis_kj_per_mol": 378}
{"bond": "C-C", "radicals_formed": "[CH]=CC(=O)CF + [CH2]S", "enthalpy_of_homolysis_kj_per_mol": 404}
{"bond": "C-C", "radicals_formed": "O=[C]CF + [CH]=CCS", "enthalpy_of_homolysis_kj_per_mol": 409}
{"bond": "C-F", "radicals_formed": "[CH2]C(=O)C=CCS + fluorine atom ([F])", "enthalpy_of_homolysis_kj_per_mol": 436}
{"bond": "C-H", "radicals_formed": "O=C(C=[C]CS)CF + hydrogen atom ([H])", "enthalpy_of_homolysis_kj_per_mol": 452}
{"bond": "C-H", "radicals_formed": "O=C([C]=CCS)CF + hydrogen atom ([H])", "enthalpy_of_homolysis_kj_per_mol": 457}